Molecules relaxed and distorted: calculated positions (Å); atoms in the order of the SMILES, hydrogens last

CC(=O)N[C@H]1CC[C@H](C(C)=O)C1=O

Relaxed:
atom x y z
C1 1.04 -3.93 1.44
C2 1.37 -2.60 0.83
O3 2.51 -2.28 0.54
N4 0.32 -1.78 0.57
C5 0.53 -0.44 0.10
C6 0.94 -0.24 -1.35
C7 0.62 1.24 -1.58
C8 -0.69 1.49 -0.84
C9 -0.82 2.84 -0.14
C10 -2.20 3.22 0.31
O11 0.15 3.53 0.05
C12 -0.76 0.35 0.19
O13 -1.70 0.07 0.90
H14 1.23 -4.71 0.71
H15 0.00 -4.00 1.77
H16 1.70 -4.10 2.28
H17 -0.58 -1.97 0.99
H18 1.27 0.07 0.73
H19 1.98 -0.50 -1.52
H20 0.32 -0.88 -1.99
H21 0.55 1.50 -2.63
H22 1.39 1.87 -1.13
H23 -1.57 1.35 -1.48
H24 -2.64 2.39 0.87
H25 -2.16 4.11 0.92
H26 -2.82 3.39 -0.56

0.39 eV higher:
atom x y z
C1 1.02 -3.96 1.44
C2 1.37 -2.59 0.85
O3 2.48 -2.26 0.56
N4 0.30 -1.77 0.56
C5 0.55 -0.43 0.07
C6 0.91 -0.26 -1.33
C7 0.63 1.23 -1.57
C8 -0.70 1.50 -0.83
C9 -0.84 2.83 -0.15
C10 -2.18 3.21 0.31
O11 0.15 3.58 0.05
C12 -0.77 0.35 0.21
O13 -1.70 0.08 0.94
H14 1.23 -4.76 0.71
H15 -0.01 -3.98 1.74
H16 1.71 -4.10 2.30
H17 -0.57 -1.98 1.03
H18 1.28 0.09 0.74
H19 1.96 -0.49 -1.53
H20 0.34 -0.87 -2.03
H21 0.56 1.49 -2.65
H22 1.40 1.87 -1.09
H23 -1.57 1.31 -1.48
H24 -2.63 2.40 0.87
H25 -2.13 4.07 0.93
H26 -2.80 3.41 -0.55

COC1COOC1

0.59 eV higher:
atom x y z
C1 -1.96 -0.78 -0.46
O2 -1.13 0.34 -0.35
C3 0.06 0.08 0.36
C4 1.10 -0.65 -0.43
O5 1.93 0.48 -0.81
O6 2.13 1.24 0.36
C7 0.73 1.45 0.68
H8 -2.19 -1.10 0.59
H9 -2.81 -0.40 -0.90
H10 -1.53 -1.65 -0.96
H11 -0.13 -0.54 1.27
H12 1.70 -1.28 0.17
H13 0.75 -1.08 -1.37
H14 0.73 1.72 1.74
H15 0.31 2.18 0.14

Relaxed:
atom x y z
C1 -1.93 -0.79 -0.41
O2 -1.11 0.35 -0.30
C3 0.08 0.09 0.40
C4 1.17 -0.59 -0.45
O5 2.00 0.47 -0.89
O6 2.12 1.26 0.33
C7 0.76 1.43 0.70
H8 -2.20 -1.18 0.58
H9 -2.83 -0.49 -0.93
H10 -1.45 -1.59 -0.98
H11 -0.13 -0.49 1.30
H12 1.75 -1.30 0.15
H13 0.77 -1.07 -1.34
H14 0.76 1.70 1.75
H15 0.28 2.20 0.10